Isomers, calculated (gas phase, 298.15 K)

C14H17NO3S (±0.04 eV)

{"isomer": "NCc1ccc(C(=O)O)cc1CC(=O)[C@H]1CCSC1", "relative_enthalpy_ev": 0.000}
{"isomer": "O=S(=O)(NC1CCCCC1)c1cccc2cocc12", "relative_enthalpy_ev": 1.540}
{"isomer": "O=C(Cc1cc(/C=N/O)cs1)[C@H]1CC[C@@H]2C[C@@H]2OC1", "relative_enthalpy_ev": 3.753}

C7H7NO3 (±0.009 eV)

{"isomer": "C=CO[C@H](/C=C/C#N)C(=O)O", "relative_enthalpy_ev": 0.000}
{"isomer": "C=CO[C@H](/C=C\\C#N)C(=O)O", "relative_enthalpy_ev": 0.031}

C10H20N2O3S (±0.011 eV)

{"isomer": "CC(=O)[C@H]1CCC[C@H](C)[C@@]1(NN)S(C)(=O)=O", "relative_enthalpy_ev": 0.000}
{"isomer": "CC(=O)[C@H]1CCC[C@H](C)[C@]1(NN)S(C)(=O)=O", "relative_enthalpy_ev": 0.065}
{"isomer": "CC(=O)[C@H]1CCC[C@@H](C)[C@]1(NN)S(C)(=O)=O", "relative_enthalpy_ev": 0.121}
{"isomer": "CC(=O)[C@H]1CCC[C@@H](C)[C@@]1(NN)S(C)(=O)=O", "relative_enthalpy_ev": 0.150}

C10H12F3N3O2 (±0.012 eV)

{"isomer": "Nc1ncc(C(=O)[C@H]2CCCN[C@@H]2C(F)(F)F)o1", "relative_enthalpy_ev": 0.000}
{"isomer": "Nc1ncc(C(=O)[C@H]2CCCN[C@H]2C(F)(F)F)o1", "relative_enthalpy_ev": 0.152}

C7H9NO2S (±0.009 eV)

{"isomer": "C=C/C=C(\\S)C(=O)NC(C)=O", "relative_enthalpy_ev": 0.000}
{"isomer": "C=C/C=C(/S)C(=O)NC(C)=O", "relative_enthalpy_ev": 0.138}

C11H11ClO (±0.01 eV)

{"isomer": "O=C1[C@@H](Cl)CC[C@H]1c1ccccc1", "relative_enthalpy_ev": 0.000}
{"isomer": "O=C1[C@H](Cl)CC[C@H]1c1ccccc1", "relative_enthalpy_ev": 0.048}